## Conformers of Nc1ccc2ccc(S)nc2c1 (computed, gas phase, atoms numbered as in the SMILES, hydrogens last, ±0.1 kcal/mol)

| conformer | shape | ΔE (kcal/mol) |
| --- | --- | --- |
| 1 | H13-N1-C2-C3 -159°; C7-C8-S9-H19 -179° | 0.00 |
| 2 | H13-N1-C2-C3 28°; C7-C8-S9-H19 0° | 1.01 |